Computed positions (Å) and forces (meV/Å, ±9), distorted molecules. Atoms in the order of the SMILES, hydrogens last

## CC(C)OO

Energy above the relaxed shape: 282 meV

atom,x (Å),y (Å),z (Å),Fx (meV/Å),Fy (meV/Å),Fz (meV/Å)
C1,-0.185,0.347,-1.152,-2165,4268,67
C2,-0.281,-0.144,0.239,338,-949,573
C3,0.419,-1.483,0.332,-23,-215,362
O4,0.412,0.676,1.182,-52,43,-158
O5,-0.364,1.893,1.335,26,25,-5
H6,0.802,0.539,-1.484,1070,-273,-266
H7,-0.760,-0.203,-1.854,-260,-835,-520
H8,-0.706,1.424,-1.179,1026,-2082,5
H9,-1.316,-0.235,0.578,16,61,-113
H10,1.461,-1.386,0.029,1,18,5
H11,0.383,-1.867,1.348,36,-74,30
H12,-0.067,-2.196,-0.332,7,24,15
H13,0.249,2.536,0.962,-21,-9,4

## C=C(C)CC(=O)NCC

Energy above the relaxed shape: 251 meV

atom,x (Å),y (Å),z (Å),Fx (meV/Å),Fy (meV/Å),Fz (meV/Å)
C1,0.062,-0.240,2.790,-1024,-19,-559
C2,-0.483,0.472,1.778,736,-134,413
C3,-1.903,0.294,1.339,-236,701,-201
C4,0.333,1.484,1.005,1182,124,514
C5,0.619,1.065,-0.453,427,-1876,1944
O6,0.590,1.811,-1.376,-203,1821,-1693
N7,0.984,-0.245,-0.605,-562,-784,2609
C8,1.245,-0.811,-1.872,771,260,-1570
C9,-0.017,-1.190,-2.650,257,-799,555
H10,1.094,-0.107,3.086,-81,-27,75
H11,-0.573,-0.979,3.305,591,398,-153
H12,-2.379,-0.501,1.902,-176,0,36
H13,-1.961,0.058,0.267,53,21,256
H14,-2.461,1.251,1.475,300,-720,-28
H15,1.324,1.683,1.554,-1319,-392,-939
H16,-0.171,2.445,0.930,-138,3,51
H17,0.838,-0.883,0.209,216,1043,-1127
H18,1.797,-0.046,-2.437,-208,-174,36
H19,1.956,-1.644,-1.772,-470,58,91
H20,-0.662,-0.321,-2.769,-48,-155,153
H21,0.249,-1.565,-3.638,-18,1,-2
H22,-0.513,-2.018,-2.095,-47,653,-459